## Computed bond dissociation enthalpies (gas phase, 298.15 K, machine-learned potential, ±1.9 kJ/mol)

### CN(C)n1cccc1

bond: radicals formed, bond dissociation enthalpy (kJ/mol)
- C-H: CN(C)n1[c]ccc1 + hydrogen atom ([H]), 500.3
- C-H: CN(C)n1c[c]cc1 + hydrogen atom ([H]), 496.0
- C-H: [CH2]N(C)n1cccc1 + hydrogen atom ([H]), 396.0
- C-N: methyl radical ([CH3]) + C[N]n1cccc1, 276.3
- N-N: C[N]C + C1=C[N]C=C1, 231.4

### CP(C)n1cccc1

- C-H: CP(C)n1[c]ccc1 + hydrogen atom ([H]), 497.5
- C-H: CP(C)n1c[c]cc1 + hydrogen atom ([H]), 496.0
- C-H: [CH2]P(C)n1cccc1 + hydrogen atom ([H]), 410.3
- N-P: C[P]C + C1=C[N]C=C1, 305.2
- C-P: methyl radical ([CH3]) + C[P]n1cccc1, 304.4

### CS(=O)n1cccc1

- C-H: CS(=O)n1[c]ccc1 + hydrogen atom ([H]), 502.7
- C-H: CS(=O)n1c[c]cc1 + hydrogen atom ([H]), 497.6
- C-H: [CH2]S(=O)n1cccc1 + hydrogen atom ([H]), 429.0
- C-S: methyl radical ([CH3]) + O=[S]n1cccc1, 227.5
- N-S: C[S]=O + C1=C[N]C=C1, 184.3

### Cc1ccc(-n2cccc2)cc1

- C-H: Cc1ccc(-n2[c]ccc2)cc1 + hydrogen atom ([H]), 501.1
- C-H: Cc1ccc(-n2c[c]cc2)cc1 + hydrogen atom ([H]), 499.1
- C-H: Cc1c[c]c(-n2cccc2)cc1 + hydrogen atom ([H]), 474.4
- C-H: Cc1[c]cc(-n2cccc2)cc1 + hydrogen atom ([H]), 471.6
- C-C: methyl radical ([CH3]) + [c]1ccc(-n2cccc2)cc1, 434.5
- C-N: Cc1cc[c]cc1 + C1=C[N]C=C1, 398.4
- C-H: [CH2]c1ccc(-n2cccc2)cc1 + hydrogen atom ([H]), 372.3